# Calculated reaction enthalpies from bond strengths (isolated molecules, 298.15 K, bond dissociation enthalpies in kcal/mol, ±0.6 kcal/mol)

CN(C)c1cc(N)[nH]n1 + Cl -> CN(C)c1n[nH]c(N)c1Cl + [H][H]
Broken: C-H in CN(C)c1cc(N)[nH]n1 120.0, Cl-H in Cl 103.0
Formed: C-Cl in CN(C)c1n[nH]c(N)c1Cl 101.5, H-H in [H][H] 104.1
ΔH = 223.0 - 205.6 = 17.4 kcal/mol

CN(C)c1cc(N)n[nH]1 + F -> NF + CN(C)c1ccn[nH]1
Broken: N-C in CN(C)c1cc(N)n[nH]1 108.5, F-H in F 136.3
Formed: N-F in NF 69.7, C-H in CN(C)c1ccn[nH]1 116.3
ΔH = 244.8 - 186.0 = 58.8 kcal/mol

CN(C)c1cc([N+](=O)[O-])n[nH]1 + Cl -> CN(CCl)c1cc([N+](=O)[O-])n[nH]1 + [H][H]
Broken: C-H in CN(C)c1cc([N+](=O)[O-])n[nH]1 91.9, Cl-H in Cl 103.0
Formed: C-Cl in CN(CCl)c1cc([N+](=O)[O-])n[nH]1 78.6, H-H in [H][H] 104.1
ΔH = 194.9 - 182.7 = 12.2 kcal/mol

COC(=O)c1cc(C(=O)O)n[nH]1 + Br -> CBr + O=C(O)c1cc(C(=O)O)[nH]n1
Broken: C-O in COC(=O)c1cc(C(=O)O)n[nH]1 91.8, Br-H in Br 87.2
Formed: C-Br in CBr 70.2, O-H in O=C(O)c1cc(C(=O)O)[nH]n1 113.0
ΔH = 179.0 - 183.2 = -4.2 kcal/mol

COC(=O)c1cc(C(=O)OC)[nH]n1 + N -> CON + COC(=O)c1cc(C=O)n[nH]1
Broken: O-C in COC(=O)c1cc(C(=O)OC)[nH]n1 100.2, N-H in N 107.2
Formed: O-N in CON 55.3, C-H in COC(=O)c1cc(C=O)n[nH]1 92.4
ΔH = 207.4 - 147.7 = 59.7 kcal/mol

COC(=O)c1cc(C(C)(C)C)[nH]n1 + [H][H] -> CC(C)(C)c1ccn[nH]1 + COC=O
Broken: C-C in COC(=O)c1cc(C(C)(C)C)[nH]n1 110.9, H-H in [H][H] 104.1
Formed: C-H in CC(C)(C)c1ccn[nH]1 117.0, C-H in COC=O 99.4
ΔH = 215.0 - 216.4 = -1.4 kcal/mol